**Computed geometry and vibrations (isolated molecules, Å, at the energy minimum)**

COc1cncc2c(/C=N/O)cccc12, C11H10N2O2:

25
C11H10N2O2
N 0.44 2.19 -0.85
H -1.58 2.03 -0.60
N -3.52 1.09 -0.06
H 1.74 -2.23 0.65
C 0.65 -0.45 0.10
C -0.37 -2.46 0.94
H -0.30 -3.47 1.31
C -0.64 1.52 -0.50
H 4.98 -0.30 -0.37
H 4.11 0.66 -1.59
H -2.51 -2.40 1.13
H -3.93 -0.77 0.66
O -4.91 1.21 0.03
C 4.14 0.37 -0.53
O 2.98 -0.35 -0.16
H 4.26 1.27 0.08
C 0.76 -1.78 0.58
C -1.78 -0.55 0.37
C -0.61 0.18 -0.01
C 1.80 0.30 -0.29
C 1.65 1.58 -0.75
H -5.06 2.11 -0.27
H 2.49 2.18 -1.05
C -3.16 -0.07 0.33
C -1.63 -1.85 0.84

Harmonic vibrations (cm^-1): 36, 78, 119, 137, 152, 188, 212, 228, 287, 326, 331, 343, 389, 406, 479, 494, 528, 540, 562, 614, 630, 686, 710, 765, 804, 831, 884, 890, 926, 954, 961, 971, 988, 1000, 1077, 1103, 1159, 1184, 1186, 1207, 1230, 1249, 1258, 1305, 1318, 1348, 1403, 1434, 1445, 1464, 1483, 1488, 1506, 1518, 1542, 1617, 1628, 1654, 1679, 3028, 3099, 3111, 3162, 3180, 3201, 3209, 3225, 3236, 3841
Zero-point energy: 121.8 kcal/mol
Entropy at 298.15 K (vibrations below 60 cm^-1 counted as 60): 464.4 J/(mol K)
Rotational constants (GHz): 1.226, 0.386, 0.294

COc1cncc2c1[C@H]([Si](C)(C)CC(F)(F)F)[C@@H]2Cl, C12H15ClF3NOSi:

34
C12H15ClF3NOSi
F -1.43 2.87 2.62
Cl -0.30 -2.15 2.50
H 1.23 -0.11 -4.23
H 1.01 2.07 3.21
H 0.51 0.41 3.54
C -0.63 -0.95 -0.81
F -1.14 2.12 4.61
C -1.24 -1.59 1.09
H -0.83 -4.35 -0.55
C -0.27 -0.84 -2.14
H 2.34 -0.31 -0.11
H -0.49 -0.03 -4.68
C -0.90 -0.18 0.47
H 2.18 -0.96 1.52
H 2.99 0.60 1.26
H 0.69 2.17 -0.97
H 0.14 -2.10 -3.85
H -0.35 2.99 0.20
C -0.14 -2.07 -2.81
C -1.06 1.78 3.32
N -0.33 -3.28 -2.25
F -2.01 0.85 3.11
C 0.30 1.29 2.93
C 0.57 2.42 0.08
C 0.29 0.41 -4.06
H 0.41 1.46 -4.31
C -0.68 -3.36 -0.96
C -0.84 -2.19 -0.24
H 1.40 3.06 0.38
O -0.07 0.38 -2.69
C 2.16 -0.04 0.94
H -1.78 0.47 0.43
Si 0.55 0.86 1.10
H -2.28 -1.71 1.36

Harmonic vibrations (cm^-1): 26, 30, 41, 52, 78, 101, 109, 117, 134, 137, 158, 165, 171, 185, 203, 218, 229, 248, 282, 311, 320, 360, 378, 450, 479, 520, 528, 540, 568, 593, 602, 644, 666, 682, 704, 710, 718, 727, 740, 762, 816, 852, 853, 862, 874, 884, 888, 942, 973, 1010, 1060, 1114, 1135, 1142, 1151, 1164, 1182, 1190, 1218, 1220, 1253, 1261, 1282, 1290, 1292, 1298, 1298, 1320, 1327, 1454, 1456, 1461, 1463, 1467, 1477, 1479, 1507, 1510, 1518, 1626, 1647, 3029, 3030, 3032, 3049, 3061, 3101, 3107, 3115, 3124, 3126, 3128, 3132, 3162, 3189, 3193
Zero-point energy: 159.4 kcal/mol
Entropy at 298.15 K (vibrations below 60 cm^-1 counted as 60): 619.9 J/(mol K)
Rotational constants (GHz): 0.505, 0.217, 0.177

COc1cncc2c1N[C@H]([C@@H](CN)n1cnc(F)n1)C2, C12H15FN6O:

35
C12H15FN6O
N 1.44 -3.15 -1.92
N 0.53 2.00 3.83
C 0.80 -0.69 -4.00
H 2.41 -0.43 0.85
H 0.75 -3.26 -2.65
C -3.47 1.29 2.92
C 0.90 0.37 -0.52
C -0.20 0.81 1.44
N -0.35 0.16 0.22
H -0.07 -2.26 -0.66
H -1.48 2.07 4.28
H -1.20 0.30 -0.30
N -0.24 -0.54 -4.81
C 0.98 -2.16 -0.94
N 0.42 -0.59 -2.72
H 1.58 -2.27 -0.04
H 2.25 -0.68 -1.82
H 2.49 1.85 3.21
H 2.76 1.20 0.28
H 1.82 -0.87 -4.29
C 1.13 1.06 1.73
H -4.42 1.02 2.48
N -0.92 -0.38 -2.65
C -1.19 1.17 2.35
H -3.45 2.36 3.11
H 0.85 1.30 -1.10
C -0.76 1.76 3.53
H 1.54 -4.05 -1.48
O -2.47 0.92 1.99
C 1.96 0.53 0.59
C 1.21 -0.76 -1.50
C -1.23 -0.35 -3.93
C 1.46 1.65 2.94
H -3.34 0.75 3.87
F -2.47 -0.16 -4.31

Harmonic vibrations (cm^-1): 32, 40, 42, 67, 72, 94, 127, 159, 181, 200, 221, 233, 252, 263, 274, 293, 317, 349, 380, 466, 489, 509, 520, 534, 588, 593, 625, 655, 664, 688, 710, 750, 758, 768, 775, 863, 873, 886, 897, 902, 927, 942, 977, 996, 1038, 1050, 1061, 1086, 1110, 1137, 1142, 1162, 1183, 1184, 1195, 1223, 1225, 1243, 1268, 1277, 1288, 1302, 1325, 1339, 1344, 1356, 1363, 1390, 1404, 1431, 1434, 1473, 1478, 1488, 1493, 1506, 1506, 1517, 1528, 1536, 1589, 1630, 1666, 1669, 2993, 3025, 3037, 3051, 3075, 3095, 3108, 3112, 3161, 3169, 3192, 3272, 3509, 3591, 3594
Zero-point energy: 176.7 kcal/mol
Entropy at 298.15 K (vibrations below 60 cm^-1 counted as 60): 565.6 J/(mol K)
Rotational constants (GHz): 0.579, 0.194, 0.162

COc1cnccc1C(=O)Cc1coc(S(C)(=O)=O)c1, C13H13NO5S:

33
C13H13NO5S
C 0.69 0.32 2.75
C -1.52 0.75 -0.26
C 1.49 -0.68 1.97
H -0.55 -2.36 -0.96
H 4.76 -1.45 1.46
S -1.63 1.08 -3.05
H 3.31 0.10 2.77
O -2.75 0.19 -2.94
H -1.38 3.38 -3.44
C -0.61 1.17 0.76
C -2.21 2.68 -3.49
O 0.07 2.01 -1.20
H -0.62 -3.68 0.24
C -0.90 -2.65 0.03
H -2.57 2.59 -4.52
C -0.65 0.80 2.22
C 0.32 1.93 0.13
C 3.68 -1.49 1.37
C 2.88 -0.63 2.10
C 1.86 -2.48 0.41
H -1.98 -2.55 0.08
H -1.38 0.00 2.36
H -3.02 2.96 -2.82
C 0.97 -1.66 1.11
N 3.18 -2.40 0.53
H -0.94 1.64 2.84
O -0.38 -1.77 1.02
C -1.05 1.28 -1.41
O -0.52 0.76 -3.89
H 1.49 -3.23 -0.27
H -2.39 0.12 -0.16
H 1.20 2.46 0.47
O 1.15 0.79 3.77

Harmonic vibrations (cm^-1): 4, 19, 35, 42, 69, 101, 107, 121, 127, 177, 210, 216, 250, 256, 281, 292, 315, 324, 342, 383, 401, 432, 451, 501, 509, 548, 563, 583, 604, 620, 651, 659, 721, 752, 782, 793, 823, 829, 858, 873, 919, 938, 945, 976, 982, 990, 1001, 1054, 1070, 1095, 1113, 1156, 1169, 1180, 1186, 1198, 1227, 1247, 1259, 1276, 1282, 1299, 1324, 1341, 1354, 1390, 1414, 1451, 1459, 1463, 1464, 1485, 1504, 1516, 1526, 1538, 1606, 1634, 1635, 1739, 3034, 3060, 3072, 3112, 3125, 3161, 3166, 3179, 3188, 3204, 3212, 3272, 3273
Zero-point energy: 155.9 kcal/mol
Entropy at 298.15 K (vibrations below 60 cm^-1 counted as 60): 585.3 J/(mol K)
Rotational constants (GHz): 0.560, 0.199, 0.181

COc1cnccc1C(=O)OCCC[C@H]1C[C@H]2SCN[C@H]2NCN1, C16H24N4O3S:

48
C16H24N4O3S
C -2.15 -2.00 -2.11
H 2.64 -0.88 -2.50
H 2.70 1.67 4.07
H 3.17 -2.02 -1.28
O 2.59 0.59 1.83
H 0.34 0.32 -1.48
C -0.34 -3.64 -1.88
H 4.00 -0.69 1.19
H 3.76 0.44 -0.85
C -3.57 -0.20 -2.65
C -0.24 2.63 2.69
H -0.70 -3.65 -0.85
C -0.50 3.65 3.61
C 1.42 3.24 4.78
H 1.68 -3.57 -1.74
H -3.84 0.51 -3.42
S -2.41 0.59 -1.48
N -1.38 -3.07 -2.71
C 1.26 0.74 1.97
C 0.04 -0.66 -1.84
H -2.86 -2.45 -1.41
N -2.82 -1.31 -3.20
H -4.47 -0.50 -2.11
C 2.97 -0.47 0.93
H 0.07 -0.63 -2.93
H -2.70 2.69 0.61
O 0.45 0.02 1.45
O -1.03 2.34 1.65
H -3.43 -1.95 -3.69
N 0.30 3.95 4.63
C 0.94 1.88 2.87
C 2.83 -0.03 -0.53
H 0.83 -1.83 -0.25
C 1.05 -1.69 -1.31
N 0.94 -2.96 -2.04
C 1.78 2.22 3.92
C -1.37 -0.91 -1.34
H -0.17 -4.68 -2.19
H -1.39 4.26 3.52
C -2.22 3.10 1.49
H -2.86 2.99 2.36
H 2.35 -1.34 1.14
C 2.49 -1.19 -1.46
H -1.33 -1.16 -0.28
H 2.05 3.51 5.62
H -0.96 -2.72 -3.56
H -1.99 4.15 1.33
H 2.06 0.73 -0.58

Harmonic vibrations (cm^-1): 14, 24, 33, 41, 47, 76, 88, 95, 119, 142, 160, 169, 189, 216, 224, 238, 248, 288, 296, 301, 323, 340, 357, 368, 395, 414, 420, 454, 459, 480, 522, 536, 549, 562, 591, 600, 625, 678, 715, 727, 746, 773, 794, 800, 806, 814, 834, 848, 855, 873, 908, 911, 917, 969, 975, 982, 991, 999, 1036, 1037, 1059, 1065, 1096, 1101, 1104, 1115, 1128, 1136, 1153, 1162, 1173, 1182, 1196, 1201, 1205, 1218, 1233, 1243, 1255, 1256, 1276, 1284, 1295, 1306, 1310, 1320, 1335, 1341, 1352, 1360, 1362, 1368, 1378, 1400, 1413, 1425, 1431, 1440, 1447, 1471, 1484, 1489, 1495, 1498, 1500, 1508, 1511, 1513, 1518, 1522, 1534, 1610, 1635, 1781, 2945, 2966, 2971, 2998, 3008, 3026, 3048, 3060, 3070, 3077, 3082, 3083, 3099, 3101, 3106, 3111, 3142, 3169, 3187, 3206, 3218, 3510, 3516, 3518
Zero-point energy: 255.0 kcal/mol
Entropy at 298.15 K (vibrations below 60 cm^-1 counted as 60): 653.7 J/(mol K)
Rotational constants (GHz): 0.351, 0.137, 0.104

COc1cnccc1C(=O)OCCC[C@H]1C[C@H]2SCN[C@@H]2NCN1, C16H24N4O3S:

48
C16H24N4O3S
N 2.57 0.47 0.18
H 2.07 1.32 2.62
H -0.25 1.01 -5.14
C 1.59 0.54 -2.48
O -1.00 -2.30 1.95
O -1.01 0.24 2.58
H 1.68 -1.37 -0.31
C -3.14 -1.24 -1.37
C 1.46 1.82 1.86
C -0.50 -3.63 2.00
H -1.50 -3.80 -0.23
H -0.01 -3.72 2.96
H 2.05 2.66 1.48
H -0.47 2.83 1.79
H -3.42 0.67 -0.41
O -2.76 1.43 1.82
H -0.07 -0.38 -1.42
H 0.22 -3.81 1.20
H -3.68 -0.99 -2.26
N -2.60 -2.46 -1.32
H 2.08 1.52 -2.38
H 3.20 0.34 0.96
C -2.99 -0.32 -0.34
C 0.28 1.30 -4.24
C -1.91 -2.80 -0.23
H 0.95 -0.59 -4.01
H 0.71 2.29 -4.37
H 0.85 2.44 -0.70
H -1.31 -4.36 1.94
C 0.41 1.48 -0.42
C 0.28 0.63 -1.67
H -1.46 1.85 3.81
C 2.53 -0.75 -0.62
N 2.45 -0.55 -2.05
C 0.20 2.38 2.53
C -2.06 0.44 1.79
C -1.70 -1.94 0.85
S -0.92 1.36 -2.83
C -0.58 1.38 3.36
C 1.25 0.85 0.69
H 0.49 3.18 3.21
C -2.25 -0.65 0.79
N 1.30 0.35 -3.89
H 3.37 -0.39 -2.43
H 0.04 0.94 4.14
H 3.43 -1.33 -0.43
H 0.73 -0.04 1.06
H -0.59 1.70 -0.03

Harmonic vibrations (cm^-1): 3, 22, 37, 47, 56, 76, 86, 95, 129, 138, 144, 165, 194, 226, 240, 251, 268, 279, 298, 314, 315, 328, 367, 378, 399, 411, 438, 453, 464, 476, 512, 535, 536, 576, 579, 599, 606, 671, 699, 723, 756, 780, 793, 801, 805, 833, 843, 855, 862, 872, 876, 914, 917, 941, 957, 983, 986, 990, 1027, 1047, 1060, 1073, 1076, 1093, 1100, 1121, 1122, 1136, 1146, 1160, 1180, 1180, 1191, 1203, 1215, 1228, 1231, 1256, 1258, 1262, 1272, 1285, 1288, 1302, 1322, 1329, 1337, 1348, 1353, 1364, 1369, 1382, 1395, 1400, 1411, 1421, 1434, 1452, 1469, 1480, 1482, 1484, 1488, 1493, 1500, 1504, 1505, 1509, 1512, 1515, 1530, 1604, 1638, 1766, 2979, 2980, 2998, 3004, 3026, 3028, 3043, 3044, 3063, 3076, 3077, 3091, 3097, 3097, 3104, 3137, 3147, 3161, 3195, 3205, 3216, 3500, 3532, 3541
Zero-point energy: 255.2 kcal/mol
Entropy at 298.15 K (vibrations below 60 cm^-1 counted as 60): 649.9 J/(mol K)
Rotational constants (GHz): 0.274, 0.202, 0.172